**Computed bond dissociation enthalpy by substituent (isolated molecules, 298.15 K, from a machine-learned potential, ±2 kJ/mol)**

| substituent | molecule | product | bond dissociation enthalpy (kJ/mol) |
| --- | --- | --- | --- |
| acetyl | CC(=O)c1ccncc1C(C)=O | CC(=O)c1[c]nccc1C(C)=O + [H] | 443 |
| ethyl | CCc1cnccc1C(C)=O | CCc1[c]nccc1C(C)=O + [H] | 449 |
| benzyl | CC(=O)c1ccncc1Cc1ccccc1 | CC(=O)c1ccn[c]c1Cc1ccccc1 + [H] | 449 |
| aminomethyl | CC(=O)c1ccncc1CN | CC(=O)c1ccn[c]c1CN + [H] | 449 |
| ethynyl | C#Cc1cnccc1C(C)=O | C#Cc1[c]nccc1C(C)=O + [H] | 454 |

| substituent | molecule | product | bond dissociation enthalpy (kJ/mol) |
| --- | --- | --- | --- |
| ethyl | CCCC(=O)N(C)CNC(C)=O | CCCC(=O)[N]CNC(C)=O + [CH3] | 379 |
| methylthio | CSCC(=O)N(C)CNC(C)=O | CSCC(=O)[N]CNC(C)=O + [CH3] | 381 |
| formyl | CC(=O)NCN(C)C(=O)CC=O | CC(=O)NC[N]C(=O)CC=O + [CH3] | 384 |
| ethynyl | C#CCC(=O)N(C)CNC(C)=O | C#CCC(=O)[N]CNC(C)=O + [CH3] | 385 |
| fluoro | CC(=O)NCN(C)C(=O)CF | CC(=O)NC[N]C(=O)CF + [CH3] | 390 |

| substituent | molecule | product | bond dissociation enthalpy (kJ/mol) |
| --- | --- | --- | --- |
| tert-butyl | CC(C)(C)c1ccc(CN)cc1 | CC(C)(C)c1c[c]c(CN)cc1 + [H] | 469 |
| methylthio | CSc1ccc(CN)cc1 | CSc1c[c]c(CN)cc1 + [H] | 470 |
| phenyl | NCc1ccc(-c2ccccc2)cc1 | NCc1[c]cc(-c2ccccc2)cc1 + [H] | 470 |
| hydroxy | NCc1ccc(O)cc1 | NCc1[c]cc(O)cc1 + [H] | 471 |
| sulfooxy | NCc1ccc(OS(=O)(=O)O)cc1 | NCc1[c]cc(OS(=O)(=O)O)cc1 + [H] | 473 |